Bond lengths and angles of Cc1ccc(C2=C[C@H]2c2ccc(F)cc2)cc1 (computed, isolated molecules, atoms numbered as in the SMILES, hydrogens last)

bond,length (Å)
C1-C2,1.502
C2:C3,1.393
C3:C4,1.390
C4:C5,1.395
C5-C6,1.442
C6=C7,1.300
C7-C8,1.508
C8-C9,1.492
C9:C10,1.394
C10:C11,1.391
C11:C12,1.381
C12-F13,1.346
C12:C14,1.383
C14:C15,1.389
C5:C16,1.400
C16:C17,1.385
C17:C2,1.399
C8-C6,1.503
C15:C9,1.396

angle,value (degrees)
C1-C2-C3,121.1
C1-C2-C17,120.5
C3-C2-C17,118.4
C2-C3-C4,121.0
C3-C4-C5,120.3
C4-C5-C6,119.9
C4-C5-C16,119.0
C6-C5-C16,121.1
C5-C6-C7,152.7
C5-C6-C8,142.6
C7-C6-C8,64.6
C6-C7-C8,64.3
C7-C8-C9,121.4
C7-C8-C6,51.1